Effects of one substituent, computed (gas phase, 298.15 K, ±3 kJ/mol)

**Bond dissociation enthalpy**

substituent: molecule; product; bond dissociation enthalpy (kJ/mol)
H: CC(F)OC(F)(F)F; [CH2]C(F)OC(F)(F)F + [H]; 440
4-methylphenyl: Cc1ccc(CC(F)OC(F)(F)F)cc1; Cc1ccc([CH]C(F)OC(F)(F)F)cc1 + [H]; 380
methoxymethyl: COCCC(F)OC(F)(F)F; COC[CH]C(F)OC(F)(F)F + [H]; 432
cyclopropyl: FC(CC1CC1)OC(F)(F)F; FC([CH]C1CC1)OC(F)(F)F + [H]; 418
carbamoyl: NC(=O)CC(F)OC(F)(F)F; NC(=O)[CH]C(F)OC(F)(F)F + [H]; 413
methylthio: CSCC(F)OC(F)(F)F; CS[CH]C(F)OC(F)(F)F + [H]; 397

carboxymethyl: Cc1ccc(-c2ncccc2CC(=O)O)cc1; Cc1ccc(-c2nc[c]cc2CC(=O)O)cc1 + [H]; 475
carboxy: Cc1ccc(-c2ncccc2C(=O)O)cc1; Cc1ccc(-c2nc[c]cc2C(=O)O)cc1 + [H]; 477
propynyl: CC#Cc1cccnc1-c1ccc(C)cc1; CC#Cc1c[c]cnc1-c1ccc(C)cc1 + [H]; 475
fluoro: Cc1ccc(-c2ncccc2F)cc1; Cc1ccc(-c2nc[c]cc2F)cc1 + [H]; 475
hydroxy: Cc1ccc(-c2ncccc2O)cc1; Cc1ccc(-c2nc[c]cc2O)cc1 + [H]; 473
H: 2-(4-methylphenyl)pyridine (Cc1ccc(-c2ccccn2)cc1); Cc1ccc(-c2cc[c]cn2)cc1 + [H]; 475

**Hydrolysis of the C(=O)-N bond with O**

substituent: molecule; product; reaction enthalpy (kJ/mol)
isopropyl: CC(C)CNC(=O)OCC1CC1; CC(C)CN + O=C(O)OCC1CC1; 40
methylthio: CSCNC(=O)OCC1CC1; CSCN + O=C(O)OCC1CC1; 34
trifluoromethyl: O=C(NCC(F)(F)F)OCC1CC1; NCC(F)(F)F + O=C(O)OCC1CC1; 26
hydroxymethyl: O=C(NCCO)OCC1CC1; NCCO + O=C(O)OCC1CC1; 33
cyano: N#CCNC(=O)OCC1CC1; N#CCN + O=C(O)OCC1CC1; 24
chloro: O=C(NCCl)OCC1CC1; NCCl + O=C(O)OCC1CC1; 20
acetyl: CC(=O)CNC(=O)OCC1CC1; CC(=O)CN + O=C(O)OCC1CC1; 37
formyl: O=CCNC(=O)OCC1CC1; NCC=O + O=C(O)OCC1CC1; 34
hydroxy: O=C(NCO)OCC1CC1; NCO + O=C(O)OCC1CC1; 35
nitro: O=C(NC[N+](=O)[O-])OCC1CC1; NC[N+](=O)[O-] + O=C(O)OCC1CC1; 29
phenyl: O=C(NCc1ccccc1)OCC1CC1; NCc1ccccc1 + O=C(O)OCC1CC1; 38
acetoxy: CC(=O)OCNC(=O)OCC1CC1; CC(=O)OCN + O=C(O)OCC1CC1; 32
mercapto: O=C(NCS)OCC1CC1; NCS + O=C(O)OCC1CC1; 33
bromo: O=C(NCBr)OCC1CC1; NCBr + O=C(O)OCC1CC1; 16
aminomethyl: NCCNC(=O)OCC1CC1; NCCN + O=C(O)OCC1CC1; 39
ethynyl: C#CCNC(=O)OCC1CC1; C#CCN + O=C(O)OCC1CC1; 28
methoxycarbonyl: COC(=O)CNC(=O)OCC1CC1; COC(=O)CN + O=C(O)OCC1CC1; 33
dimethylamino: CN(C)CNC(=O)OCC1CC1; CN(C)CN + O=C(O)OCC1CC1; 35
methyl: CCNC(=O)OCC1CC1; CCN + O=C(O)OCC1CC1; 38
carboxy: O=C(O)CNC(=O)OCC1CC1; NCC(=O)O + O=C(O)OCC1CC1; 30